Distorted molecules: computed positions (Å), displacements from the relaxed shape (Å), forces (kcal/mol/Å, ±0.2) and work on the way back, half of force times distance (kcal/mol); atoms in the order of the SMILES, hydrogens last

COCCOC(=O)CC(C)(C)C

{"atoms": ["C", "O", "C", "C", "O", "C", "O", "C", "C", "C", "C", "C", "H", "H", "H", "H", "H", "H", "H", "H", "H", "H", "H", "H", "H", "H", "H", "H", "H", "H"],
 "positions": [[3.135, 0.475, -0.666], [2.398, -0.033, 0.486], [2.463, -1.508, 0.499], [1.604, -2.215, -0.445], [0.218, -1.851, -0.302], [-0.299, -0.866, -0.996], [0.322, -0.401, -1.95], [-1.664, -0.538, -0.575], [-1.722, 0.749, 0.38], [-3.166, 0.978, 0.628], [-1.121, 2.055, -0.421], [-0.861, 0.546, 1.489], [3.131, 1.556, -0.578], [4.211, 0.1, -0.561], [2.703, 0.143, -1.565], [2.033, -1.71, 1.558], [3.525, -1.819, 0.483], [1.869, -1.94, -1.554], [1.626, -3.244, -0.229], [-2.1, -1.4, -0.157], [-2.256, -0.305, -1.592], [-3.757, 1.174, -0.275], [-3.345, 1.887, 1.333], [-3.685, 0.166, 1.186], [-0.042, 1.823, -0.698], [-1.211, 2.812, 0.347], [-1.687, 2.191, -1.277], [0.174, 0.419, 1.403], [-1.093, 1.278, 2.311], [-1.271, -0.365, 2.063]],
 "displacements": [[-0.002, 0.038, -0.01], [-0.002, 0.033, 0.044], [0.005, -0.041, -0.055], [0.016, -0.024, 0.009], [0.0, -0.014, -0.057], [-0.012, 0.013, 0.055], [0.012, 0.005, 0.035], [0.011, -0.048, 0.056], [-0.004, 0.005, 0.084], [0.02, -0.024, 0.0], [0.014, 0.089, -0.012], [0.083, 0.068, -0.096], [0.036, 0.036, 0.013], [0.03, -0.014, 0.036], [-0.004, 0.018, 0.043], [-0.079, -0.005, -0.001], [0.034, 0.004, 0.034], [-0.001, 0.02, -0.075], [-0.028, 0.021, 0.06], [0.04, -0.067, -0.037], [-0.019, -0.036, -0.053], [0.008, -0.017, 0.002], [-0.066, 0.013, 0.056], [-0.059, 0.018, 0.041], [0.044, 0.005, -0.04], [0.002, -0.027, 0.106], [-0.013, 0.011, 0.057], [0.053, 0.066, 0.011], [-0.027, -0.042, 0.042], [0.041, 0.054, -0.021]],
 "forces": [[34.6, -12.2, 57.1], [12.3, -30.8, -33.7], [-4.9, 50.0, 88.9], [-13.7, 43.0, -90.6], [8.6, -29.4, 49.2], [42.6, 8.9, -61.6], [-22.3, 6.6, 21.1], [-28.2, 61.9, -60.1], [10.0, 14.4, -122.6], [-43.4, 34.2, 54.4], [30.8, -70.6, 50.8], [-48.9, -35.0, 137.4], [-1.7, 0.1, -2.4], [-28.7, 12.6, -8.4], [-12.7, -6.6, -27.5], [20.9, 1.5, -35.9], [-12.5, -1.3, -5.6], [-6.4, -21.9, 45.7], [4.2, -30.8, -2.0], [-14.4, -19.0, 21.0], [28.1, -8.4, 52.2], [9.1, -2.3, 2.3], [10.9, -28.0, -27.8], [12.7, 3.1, -10.7], [-32.1, 12.6, 9.8], [3.6, 13.9, -8.5], [-23.8, 16.9, -36.7], [32.2, 0.8, -16.8], [13.7, 1.1, -20.7], [19.6, 14.6, -18.3]],
 "work": [[0.6], [1.3], [3.5], [1.0], [1.2], [1.9], [-0.3], [3.3], [5.1], [0.8], [3.2], [9.8], [0.0], [0.7], [0.6], [0.8], [0.3], [1.9], [0.4], [0.0], [1.5], [-0.1], [1.3], [0.6], [0.9], [0.6], [0.8], [-0.8], [0.6], [-1.0]]}

Sum of the work: 40.9 kcal/mol. Energy above the relaxed shape: 42.1 kcal/mol

O=C1OC[C@@H]([SiH3])[C@H]1[N+](=O)[O-]

{"atoms": ["O", "C", "O", "C", "C", "Si", "C", "N", "O", "O", "H", "H", "H", "H", "H", "H", "H"],
 "positions": [[-0.47, -2.256, 2.171], [-0.684, -1.15, 1.395], [-1.253, -0.091, 2.049], [-1.072, 0.949, 1.172], [-0.45, 0.232, -0.344], [0.377, 1.177, -1.738], [-0.01, -1.098, 0.013], [1.609, -0.926, 0.169], [2.011, -1.625, -0.822], [1.997, -0.336, 1.213], [0.014, 1.455, 1.201], [-1.85, 1.511, 0.928], [-1.438, -0.262, -0.869], [0.277, 0.378, -2.782], [1.575, 1.519, -1.263], [-0.574, 2.477, -1.953], [-0.088, -2.106, -0.373]],
 "displacements": [[0.051, -0.01, -0.048], [-0.143, 0.113, -0.15], [-0.137, 0.013, 0.137], [-0.164, 0.041, 0.259], [0.183, 0.079, 0.048], [0.116, 0.015, -0.021], [-0.036, 0.022, -0.114], [0.098, 0.019, -0.054], [-0.17, -0.23, -0.132], [0.064, -0.034, 0.041], [0.078, -0.066, -0.027], [-0.043, -0.004, 0.061], [0.155, -0.103, -0.057], [-0.025, -0.022, 0.193], [-0.044, 0.034, -0.014], [-0.056, 0.076, -0.053], [0.05, -0.098, 0.099]],
 "forces": [[-34.3, 133.4, -106.4], [53.0, -188.6, 171.6], [15.9, -27.1, -52.9], [189.0, -19.7, -80.0], [-134.5, -7.1, -48.6], [-106.4, 73.6, 55.4], [42.3, 24.4, 99.6], [-85.8, -61.9, 18.0], [50.1, 57.8, 59.1], [22.4, -30.5, -77.9], [-64.5, -4.6, 34.9], [-76.1, 56.1, -11.2], [27.8, 46.4, 15.0], [1.8, -53.6, -76.2], [77.6, 22.4, 18.4], [29.9, -33.7, 3.8], [-8.2, 12.4, -22.8]],
 "work": [[-1.0], [27.3], [4.9], [26.3], [13.8], [6.2], [6.2], [5.3], [14.8], [0.4], [2.8], [-1.2], [0.7], [6.8], [1.5], [2.2], [1.9]]}

Sum of the work: 118.7 kcal/mol. Energy above the relaxed shape: 129.0 kcal/mol